Computed isomers (isolated molecules, 298.15 K):

**C4H9NO3 (±0.016 eV)**

| isomer | enthalpy above the lowest of these (eV) |
| --- | --- |
| CN(C)[C@H]1COOO1 | 6.583 |
| CO[C@](O)(C=O)CN | 1.695 |
| COC(=O)[C@H](N)OC | 1.411 |
| COCNC(=O)CO | 1.242 |
| CNC(=O)OCOC | 1.030 |
| CC(=O)NC(C)(O)O | 0.000 |

**C16H19N5O2S (±0.04 eV)**

| isomer | enthalpy above the lowest of these (eV) |
| --- | --- |
| CSC1(OC[C@H]2CC[C@@H](C#Cc3c[nH]nn3)C2)Cc2nonc2C1 | 4.214 |
| NS(=O)(=O)[C@H](CCc1ccn(Cc2ccccc2)c1)n1ccnn1 | 0.312 |
| C[C@H](c1ccc2n[nH]nc2n1)c1c[nH]cc1S(=O)(=O)C1CCCC1 | 0.000 |

**C12H14O2 (±0.01 eV)**

| isomer | enthalpy above the lowest of these (eV) |
| --- | --- |
| CC(=O)C/C=C(\C)Oc1ccccc1 | 0.091 |
| CC(=O)C/C=C(/C)Oc1ccccc1 | 0.000 |

**C5H6N4O (±0.009 eV)**

| isomer | enthalpy above the lowest of these (eV) |
| --- | --- |
| Cc1nncnc1/C=N\O | 0.093 |
| Cc1nncnc1/C=N/O | 0.000 |

**C12H24FN3OS (±0.03 eV)**

| isomer | enthalpy above the lowest of these (eV) |
| --- | --- |
| ON[C@H]1CC[C@@H](F)C[C@H](NC[C@H]2CCCSC2)N1 | 0.376 |
| NN[C@H]1CCCN([C@H](O)[C@H]2C[C@H](F)CCS2)CC1 | 0.000 |

**C8H11NOS (±0.02 eV)**

| isomer | enthalpy above the lowest of these (eV) |
| --- | --- |
| C#CN1CC[C@H](SC)CC1=O | 1.636 |
| C#C[C@H]1CCN(SC)C(=O)C1 | 1.610 |
| CS[C@H]1CCC(=O)[C@H](C#N)C1 | 0.118 |
| CSCNc1cccc(O)c1 | 0.085 |
| CS[C@H]1C[C@H](C#N)CCC1=O | 0.000 |

**C8H16F3NSi (±0.01 eV)**

| isomer | enthalpy above the lowest of these (eV) |
| --- | --- |
| C[Si](C)(C)[C@H]1CC[C@H](C(F)(F)F)N1 | 0.028 |
| C[Si](C)(C)[C@H]1CC[C@@H](C(F)(F)F)N1 | 0.000 |

**C6H9NO4S (±0.01 eV)**

| isomer | enthalpy above the lowest of these (eV) |
| --- | --- |
| CS(=O)(=O)/C=C(/C1CC1)[N+](=O)[O-] | 0.038 |
| CS(=O)(=O)/C=C(\C1CC1)[N+](=O)[O-] | 0.000 |